# Computed bond dissociation enthalpies (isolated molecules, 298.15 K, from a machine-learned potential, ±0.02 eV)

## CC(C)(C)C([Si](C)(C)c1ncn[nH]1)S(N)(=O)=O

bond	radicals formed	bond dissociation enthalpy (eV)
C-S	CC(C)(C)[CH][Si](C)(C)c1ncn[nH]1 + N[S](=O)=O	3.101
N-S	CC(C)(C)C([S](=O)=O)[Si](C)(C)c1ncn[nH]1 + [NH2]	3.176
C-C	C[C](C)C + C[Si](C)([CH]S(N)(=O)=O)c1ncn[nH]1	3.420
C-C	[CH3] + C[C](C)C([Si](C)(C)c1ncn[nH]1)S(N)(=O)=O	3.440
C-Si	CC(C)(C)[CH]S(N)(=O)=O + C[Si](C)c1ncn[nH]1	3.880
C-Si	C[Si](c1ncn[nH]1)C(C(C)(C)C)S(N)(=O)=O + [CH3]	3.909
C-H	CC(C)(C)[C]([Si](C)(C)c1ncn[nH]1)S(N)(=O)=O + [H]	4.132
C-H	[CH2][Si](C)(c1ncn[nH]1)C(C(C)(C)C)S(N)(=O)=O + [H]	4.354
C-H	[CH2]C(C)(C)C([Si](C)(C)c1ncn[nH]1)S(N)(=O)=O + [H]	4.394
N-H	CC(C)(C)C([Si](C)(C)c1ncn[nH]1)S([NH])(=O)=O + [H]	4.580
N-H	CC(C)(C)C([Si](C)(C)C1=NC=N[N]1)S(N)(=O)=O + [H]	4.832
C-Si	C[Si](C)C(C(C)(C)C)S(N)(=O)=O + [c]1ncn[nH]1	4.841
C-H	CC(C)(C)C([Si](C)(C)c1n[c]n[nH]1)S(N)(=O)=O + [H]	5.126

## CC(=O)NCC(C)NC(C)=O

bond	radicals formed	bond dissociation enthalpy (eV)
C-C	[CH2]NC(C)=O + C[CH]NC(C)=O	3.514
C-C	CC(=O)N[CH]CNC(C)=O + [CH3]	3.613
C-C	CC(=O)NCC(C)N[C]=O + [CH3]	3.867
C-C	[CH3] + CC(=O)NC(C)CN[C]=O	3.884
C-H	CC(=O)N[CH]C(C)NC(C)=O + [H]	4.014
C-H	C[C](CNC(C)=O)NC(C)=O + [H]	4.089
C-N	C[C]=O + CC(=O)NC(C)C[NH]	4.272
C-N	CC(=O)NCC(C)[NH] + C[C]=O	4.274
C-H	[CH2]C(=O)NCC(C)NC(C)=O + [H]	4.295
C-H	[CH2]C(=O)NC(C)CNC(C)=O + [H]	4.306
C-N	C[CH]CNC(C)=O + CC([NH])=O	4.326
C-N	CC([NH])=O + [CH2]C(C)NC(C)=O	4.329
C-H	[CH2]C(CNC(C)=O)NC(C)=O + [H]	4.468
N-H	CC(=O)[N]CC(C)NC(C)=O + [H]	4.710
N-H	CC(=O)[N]C(C)CNC(C)=O + [H]	4.733

## Nc1ccc2nc([N+](=O)[O-])[nH]c2c1

bond	radicals formed	bond dissociation enthalpy (eV)
C-N	Nc1ccc2n[c][nH]c2c1 + O=[N+][O-]	3.168
N-H	[NH]c1ccc2nc([N+](=O)[O-])[nH]c2c1 + [H]	3.922
N-H	Nc1ccc2c(c1)[N]C([N+](=O)[O-])=N2 + [H]	4.042
C-N	[NH2] + O=[N+]([O-])c1nc2cc[c]cc2[nH]1	4.545
C-H	Nc1[c]cc2nc([N+](=O)[O-])[nH]c2c1 + [H]	4.934
C-H	Nc1[c]c2[nH]c([N+](=O)[O-])nc2cc1 + [H]	4.990
C-H	Nc1c[c]c2nc([N+](=O)[O-])[nH]c2c1 + [H]	4.992

## C=C(C)c1ccc(SC)cc1

bond	radicals formed	bond dissociation enthalpy (eV)
C-S	C=C(C)c1ccc([S])cc1 + [CH3]	2.874
C-S	C=C(C)c1cc[c]cc1 + C[S]	3.761
C-H	[CH2]C(=C)c1ccc(SC)cc1 + [H]	3.827
C-C	C=[C]c1ccc(SC)cc1 + [CH3]	4.027
C-H	[CH2]Sc1ccc(C(=C)C)cc1 + [H]	4.066
C-H	[CH]=C(C)c1ccc(SC)cc1 + [H]	4.833
C-H	C=C(C)c1[c]cc(SC)cc1 + [H]	4.836
C-H	C=C(C)c1c[c]c(SC)cc1 + [H]	4.904
C-C	C=[C]C + CSc1cc[c]cc1	4.919

## CC[SiH2]OCC=O

bond	radicals formed	bond dissociation enthalpy (eV)
C-C	[CH2]O[SiH2]CC + [CH]=O	3.447
C-H	CC[SiH2]O[CH]C=O + [H]	3.479
C-C	[CH3] + [CH2][SiH2]OCC=O	3.738
C-O	CC[SiH2][O] + [CH2]C=O	3.807
C-Si	[CH2]C + O=CCO[SiH2]	3.817
C-H	CC[SiH2]OC[C]=O + [H]	3.886
Si-H	CC[SiH]OCC=O + [H]	4.066
C-H	C[CH][SiH2]OCC=O + [H]	4.191
C-H	[CH2]C[SiH2]OCC=O + [H]	4.261
O-Si	CC[SiH2] + [O]CC=O	5.042

## NC(=O)C1CCC([N+](=O)[O-])CC1

bond	radicals formed	bond dissociation enthalpy (eV)
C-N	NC(=O)C1CC[CH]CC1 + O=[N+][O-]	2.738
C-C	N[C]=O + O=[N+]([O-])C1CC[CH]CC1	3.747
C-H	NC(=O)[C]1CCC([N+](=O)[O-])CC1 + [H]	4.057
C-H	NC(=O)C1CC[C]([N+](=O)[O-])CC1 + [H]	4.110
C-N	[NH2] + O=[C]C1CCC([N+](=O)[O-])CC1	4.299
C-H	NC(=O)C1[CH]CC([N+](=O)[O-])CC1 + [H]	4.308
C-H	NC(=O)C1C[CH]C([N+](=O)[O-])CC1 + [H]	4.358
N-H	[NH]C(=O)C1CCC([N+](=O)[O-])CC1 + [H]	4.869

## ClCNc1ccccc1

bond	radicals formed	bond dissociation enthalpy (eV)
C-N	[CH2]Cl + [NH]c1ccccc1	3.240
C-Cl	[Cl] + [CH2]Nc1ccccc1	3.408
N-H	ClC[N]c1ccccc1 + [H]	3.994
C-H	Cl[CH]Nc1ccccc1 + [H]	4.111
C-N	[NH]CCl + [c]1ccccc1	4.450
C-H	ClCNc1c[c]ccc1 + [H]	4.885
C-H	ClCNc1[c]cccc1 + [H]	4.890
C-H	ClCNc1cc[c]cc1 + [H]	4.929

## FC(F)(F)c1ncccc1Cc1ccccc1

bond	radicals formed	bond dissociation enthalpy (eV)
C-H	FC(F)(F)c1ncccc1[CH]c1ccccc1 + [H]	3.643
C-C	FC(F)(F)c1[c]cccn1 + [CH2]c1ccccc1	3.952
C-C	[CH2]c1cccnc1C(F)(F)F + [c]1ccccc1	3.961
C-C	F[C](F)F + [c]1ncccc1Cc1ccccc1	4.438
C-H	FC(F)(F)c1n[c]ccc1Cc1ccccc1 + [H]	4.696
C-H	FC(F)(F)c1ncccc1Cc1[c]cccc1 + [H]	4.889
C-H	FC(F)(F)c1ncccc1Cc1c[c]ccc1 + [H]	4.889
C-H	FC(F)(F)c1ncc[c]c1Cc1ccccc1 + [H]	4.899
C-H	FC(F)(F)c1ncccc1Cc1cc[c]cc1 + [H]	4.902
C-H	FC(F)(F)c1nc[c]cc1Cc1ccccc1 + [H]	4.916
C-F	[F] + F[C](F)c1ncccc1Cc1ccccc1	5.172